## Computed enthalpies of isomers of C8H11FO2 (gas phase, 298.15 K, ±0.02 eV)

isomer: enthalpy above the lowest of these (eV)
C=C[C@@H](CF)OC/C=C/C=O: 0.819
C=C(F)CO/C=C/CC(C)=O: 0.413
O=C(/C=C\[C@@H](O)CF)C1CC1: 0.329
CC#C[C@@H](CCF)OC(C)=O: 0.109
C=C(C)C(=O)/C=C/[C@@H](O)CF: 0.000